**Geometry and vibrations, calculated (isolated molecules, Å, at the energy minimum)**

N#CCC/C(CC(=O)O)=N/O, C6H8N2O3:

Harmonic vibrations (cm^-1): 36, 54, 86, 100, 137, 170, 225, 315, 345, 365, 370, 417, 438, 513, 529, 582, 608, 652, 684, 836, 842, 893, 939, 968, 980, 1039, 1050, 1170, 1195, 1217, 1250, 1281, 1335, 1362, 1370, 1414, 1427, 1464, 1473, 1485, 1708, 1814, 2296, 3051, 3073, 3078, 3124, 3128, 3134, 3774, 3846
Zero-point energy: 380.7 kJ/mol
Entropy at 298.15 K (vibrations below 60 cm^-1 counted as 60): 440.1 J/(mol K)
Rotational constants (GHz): 1.355, 1.033, 0.682

19
C6H8N2O3
C -1.747 0.079 0.101
N 0.836 -0.009 1.969
O -0.238 0.374 2.782
H 2.097 0.808 -0.728
H -3.578 0.069 -0.240
H -0.431 1.535 -0.663
O -1.662 -1.120 0.082
O -2.903 0.739 -0.076
H 0.723 -1.924 -0.763
N -0.299 -0.021 -3.053
C 0.381 -0.528 -2.267
C 1.718 -0.075 -0.210
C 1.257 -1.110 -1.251
C -0.597 1.037 0.292
H 0.040 0.064 3.647
H -0.895 1.789 1.019
C 0.639 0.322 0.751
H 2.532 -0.506 0.368
H 2.127 -1.523 -1.760

CO/C=C(/c1nnsn1)[C@@](C)(C(F)F)N1[C@@H](NO)CO[C@H]1C(C)=O, C12H17F2N5O4S:

Harmonic vibrations (cm^-1): 32, 48, 55, 64, 86, 91, 100, 116, 117, 120, 140, 142, 152, 170, 175, 179, 198, 212, 224, 256, 279, 284, 289, 308, 318, 346, 366, 380, 387, 393, 407, 461, 489, 505, 548, 553, 568, 597, 615, 634, 637, 693, 753, 770, 787, 820, 847, 864, 884, 896, 927, 940, 947, 954, 999, 1020, 1030, 1040, 1050, 1070, 1073, 1083, 1120, 1132, 1144, 1150, 1171, 1188, 1196, 1202, 1204, 1234, 1262, 1275, 1283, 1304, 1328, 1332, 1341, 1357, 1372, 1385, 1392, 1394, 1396, 1403, 1415, 1424, 1467, 1471, 1477, 1480, 1486, 1498, 1503, 1516, 1522, 1526, 1690, 1774, 2995, 3038, 3051, 3057, 3058, 3119, 3125, 3127, 3135, 3141, 3147, 3156, 3169, 3170, 3173, 3460, 3839
Zero-point energy: 821.1 kJ/mol
Entropy at 298.15 K (vibrations below 60 cm^-1 counted as 60): 678.5 J/(mol K)
Rotational constants (GHz): 0.268, 0.224, 0.169

41
C12H17F2N5O4S
C 0.007 -1.922 -0.926
N -1.360 0.874 2.273
F 0.427 -1.223 -2.006
C 1.572 0.055 1.624
C 2.126 1.114 -2.299
H 2.745 1.996 -2.141
C -2.745 -0.245 -3.294
O 1.782 1.988 0.352
H 3.242 -0.501 0.652
C 0.778 1.364 -1.695
H 2.896 1.743 2.056
N 0.790 -0.042 0.405
H -0.260 1.796 0.116
H -2.644 -0.959 -4.104
H 3.756 -1.394 2.964
O -2.203 -0.878 -2.133
H -3.798 -0.009 -3.136
S -3.591 1.634 2.743
H -0.772 -1.450 2.356
H 0.574 -2.389 1.684
N 2.735 -0.822 1.474
C 0.677 1.302 -0.167
C -0.400 -1.958 1.472
H -0.840 -2.539 -1.219
C -2.428 -0.218 -0.996
H 1.035 -0.262 2.514
H -3.319 0.403 -0.975
N -3.469 0.777 1.385
H 1.155 2.054 2.327
C -2.189 0.443 1.260
H 2.016 0.923 -3.362
O -0.203 1.658 -2.342
H -2.181 0.659 -3.513
H -1.092 -2.762 1.224
F 1.039 -2.742 -0.600
C 1.890 1.543 1.702
C -0.313 -1.003 0.273
O 3.617 -0.529 2.575
N -2.000 1.550 3.172
H 2.610 0.273 -1.808
C -1.661 -0.299 0.109

CO/C=C(/c1nnsn1)[C@@](C)(C(F)F)N1[C@H](NO)CO[C@H]1C(C)=O, C12H17F2N5O4S:

Harmonic vibrations (cm^-1): 2, 32, 51, 60, 64, 76, 85, 99, 107, 116, 125, 141, 150, 162, 167, 180, 201, 216, 230, 248, 277, 297, 302, 308, 317, 349, 355, 361, 374, 389, 396, 432, 496, 507, 531, 548, 556, 595, 611, 620, 661, 731, 765, 774, 784, 807, 825, 868, 877, 883, 926, 947, 955, 960, 966, 1023, 1024, 1033, 1037, 1048, 1060, 1084, 1115, 1116, 1135, 1170, 1176, 1185, 1192, 1194, 1214, 1224, 1243, 1262, 1288, 1305, 1314, 1324, 1352, 1354, 1370, 1380, 1388, 1394, 1400, 1419, 1426, 1438, 1472, 1479, 1488, 1496, 1498, 1502, 1509, 1517, 1519, 1523, 1685, 1768, 3002, 3042, 3048, 3051, 3074, 3123, 3128, 3131, 3140, 3156, 3157, 3168, 3172, 3174, 3180, 3447, 3831
Zero-point energy: 819.6 kJ/mol
Entropy at 298.15 K (vibrations below 60 cm^-1 counted as 60): 689.0 J/(mol K)
Rotational constants (GHz): 0.272, 0.204, 0.189

41
C12H17F2N5O4S
H 0.542 -0.870 -2.689
C 0.631 -0.931 1.789
F -2.028 1.215 -2.381
H 1.272 0.087 3.525
H -1.179 -1.268 -2.504
H 3.427 1.531 -3.323
C 1.423 -0.592 0.521
H -0.485 0.024 3.330
C -2.466 -3.419 0.548
H 1.589 -1.538 -0.008
C 2.826 1.249 0.368
C -2.152 -1.137 0.327
H 1.629 2.182 -1.200
C -1.518 0.004 -0.022
H -2.868 -1.104 1.140
H 3.873 1.400 0.123
C -0.744 1.351 -1.955
O 0.247 -2.066 1.970
H -2.383 -4.303 -0.075
H -0.648 2.303 -1.447
N -2.851 1.049 1.783
N 2.568 0.507 -1.984
H 3.048 -0.309 -1.610
H 0.497 1.147 2.342
C 0.457 0.164 2.805
H -1.863 -3.535 1.446
C -1.893 1.171 0.786
N -3.036 2.149 2.421
H 2.486 2.006 1.077
H -3.510 -3.247 0.809
C -0.248 -1.076 -1.974
F 0.028 1.382 -3.069
O 2.680 -0.067 0.918
O -1.963 -2.331 -0.231
C -0.399 0.142 -1.057
N -1.353 2.373 0.670
N 0.824 0.455 -0.294
C 1.933 1.198 -0.853
O 3.652 1.355 -2.407
S -2.040 3.316 1.790
H -0.003 -1.966 -1.405